One bond to hydrogen stretched or pressed, calculated positions (Å) and forces (meV/Å, ±9). Atoms in the order of the SMILES, hydrogens last

molecule	bond	relaxed length (Å)	length (Å)	force on H, away from its neighbour (meV/Å)	energy above the relaxed shape (meV)
CC[C@H](CN)c1ccc(C#N)cc1	C12–H26	1.081	1.296	-4215	557

# CC[C@H](CN)c1ccc(C#N)cc1

Positions:
C1 -2.688 0.806 -0.646
C2 -1.895 -0.337 -1.263
C3 -0.391 -0.063 -1.310
C4 0.346 -1.184 -2.038
N5 1.755 -0.845 -2.204
C6 0.190 0.150 0.067
C7 0.847 1.337 0.389
C8 1.392 1.538 1.651
C9 1.285 0.537 2.615
C10 1.844 0.732 3.921
N11 2.297 0.884 4.975
C12 0.633 -0.661 2.308
C13 0.094 -0.846 1.045
H14 -2.526 1.731 -1.199
H15 -3.757 0.593 -0.653
H16 -2.388 0.979 0.387
H17 -2.083 -1.261 -0.710
H18 -2.241 -0.516 -2.284
H19 -0.225 0.854 -1.882
H20 -0.091 -1.299 -3.030
H21 0.178 -2.127 -1.501
H22 2.230 -1.556 -2.744
H23 2.215 -0.808 -1.303
H24 0.933 2.111 -0.360
H25 1.898 2.461 1.891
H26 0.539 -1.587 3.210
H27 -0.408 -1.776 0.818

Forces:
C1 -25 -23 -5
C2 -13 -3 1
C3 -21 4 1
C4 -1 -6 -16
N5 19 -2 -17
C6 28 48 33
C7 3 -26 43
C8 -44 -25 -88
C9 1 -156 211
C10 9 4 -12
N11 4 8 16
C12 -297 -2724 2613
C13 -23 -161 111
H14 -1 4 -5
H15 26 4 -6
H16 2 5 20
H17 7 7 6
H18 1 -1 -8
H19 7 -8 6
H20 -5 1 2
H21 -2 -4 5
H22 -10 10 10
H23 7 -4 12
H24 9 24 -23
H25 9 4 18
H26 319 3023 -2920
H27 -8 -2 -8